Proton affinities of COc1ccccc1C(C)N(C)CC(F)(F)F, calculated (isolated molecules, 298.15 K, ±3 kJ/mol):

ion formed                       atom  proton affinity (kJ/mol)
COc1ccccc1C(C)[NH+](C)CC(F)(F)F  N     973